Acidities of O=C(NCCl)OCF, computed (gas phase, 298.15 K, ±0.02 eV):

ion formed,atom,deprotonation enthalpy (eV)
O=C([N-]CCl)OCF,N,14.807